# Conformers, calculated (isolated molecules, atoms numbered as in the SMILES, hydrogens last, ±0.4 kJ/mol)

## COC(=O)c1cccc(OCCO)c1

conformer: shape | relative energy (kJ/mol)
1: C1-O2-C3-O4 0°; O2-C3-C5-C6 -2°; C8-C9-O10-C11 -178°; C9-O10-C11-C12 177°; O10-C11-C12-O13 -63° | 0.0
2: C1-O2-C3-O4 0°; O2-C3-C5-C6 -179°; C8-C9-O10-C11 177°; C9-O10-C11-C12 -175°; O10-C11-C12-O13 63° | 1.4
3: C1-O2-C3-O4 0°; O2-C3-C5-C6 180°; C8-C9-O10-C11 0°; C9-O10-C11-C12 178°; O10-C11-C12-O13 -63° | 2.7
4: C1-O2-C3-O4 0°; O2-C3-C5-C6 1°; C8-C9-O10-C11 2°; C9-O10-C11-C12 177°; O10-C11-C12-O13 -63° | 2.7
5: C1-O2-C3-O4 0°; O2-C3-C5-C6 178°; C8-C9-O10-C11 178°; C9-O10-C11-C12 83°; O10-C11-C12-O13 61° | 7.6

## NN[C@@H]1C[C@](C(N)=O)(S(=O)(=O)c2cnccn2)CC[C@H]1SC(=O)O

1: H25-N1-N2-C3 -148°; N1-N2-C3-C4 66°; C4-C5-C6-N7 175°; C5-C6-N7-H31 22°; C4-C5-S9-O10 -176°; N2 on C3 equatorial; C6 on C5 axial; S9 on C5 equatorial; S21 on C20 equatorial; hydrogen bond N1-H···O23 2.14 Å; hydrogen bond N7-H···O10 2.13 Å | 0.0
2: H25-N1-N2-C3 90°; N1-N2-C3-C4 62°; C4-C5-C6-N7 -51°; C5-C6-N7-H31 -171°; C4-C5-S9-O10 145°; N2 on C3 equatorial; C6 on C5 axial; S9 on C5 equatorial; S21 on C20 equatorial; hydrogen bond N1-H···O23 2.09 Å; hydrogen bond N7-H···N17 2.04 Å | 5.0
3: H25-N1-N2-C3 35°; N1-N2-C3-C4 -66°; C4-C5-C6-N7 -50°; C5-C6-N7-H31 -22°; C4-C5-S9-O10 -76°; N2 on C3 equatorial; C6 on C5 axial; S9 on C5 equatorial; S21 on C20 equatorial; hydrogen bond N7-H···O11 2.15 Å | 9.3
4: H25-N1-N2-C3 -148°; N1-N2-C3-C4 75°; C4-C5-C6-N7 176°; C5-C6-N7-H31 172°; C4-C5-S9-O10 -36°; N2 on C3 equatorial; C6 on C5 axial; S9 on C5 equatorial; S21 on C20 equatorial; hydrogen bond N7-H···N17 2.02 Å | 12.5
5: H25-N1-N2-C3 152°; N1-N2-C3-C4 -72°; C4-C5-C6-N7 -50°; C5-C6-N7-H31 -171°; C4-C5-S9-O10 -68°; N2 on C3 equatorial; C6 on C5 axial; S9 on C5 equatorial; S21 on C20 equatorial; hydrogen bond N7-H···O11 2.14 Å | 13.4

## CC(=O)[C@@H](CO)CC=O

1: C1-C2-C4-C5 108°; C2-C4-C5-O6 68°; C4-C5-O6-H16 -46°; C2-C4-C7-C8 63°; C4-C7-C8-O9 -4°; hydrogen bond O6-H···O3 2.09 Å | 0.0
2: C1-C2-C4-C5 102°; C2-C4-C5-O6 -176°; C4-C5-O6-H16 -177°; C2-C4-C7-C8 65°; C4-C7-C8-O9 -4° | 6.8
3: C1-C2-C4-C5 175°; C2-C4-C5-O6 68°; C4-C5-O6-H16 -69°; C2-C4-C7-C8 -56°; C4-C7-C8-O9 72°; hydrogen bond O6-H···O3 2.19 Å | 7.0
4: C1-C2-C4-C5 67°; C2-C4-C5-O6 167°; C4-C5-O6-H16 -79°; C2-C4-C7-C8 -69°; C4-C7-C8-O9 -69°; hydrogen bond O6-H···O9 2.06 Å | 7.3
5: C1-C2-C4-C5 44°; C2-C4-C5-O6 58°; C4-C5-O6-H16 172°; C2-C4-C7-C8 161°; C4-C7-C8-O9 -3° | 9.4

19
CC(=O)[C@@H](CO)CC=O conformer 1, 0.0 kJ/mol
C 1.56 -0.37 -1.67
C 0.58 -0.71 -0.59
O 0.45 -1.85 -0.17
C -0.33 0.39 -0.08
C -1.75 0.10 -0.60
O -2.31 -1.06 -0.03
C -0.31 0.45 1.44
C 1.04 0.79 1.99
O 2.03 0.92 1.32
H 2.07 -1.26 -2.01
H 2.27 0.36 -1.28
H 1.03 0.10 -2.51
H 0.00 1.34 -0.49
H -2.40 0.93 -0.33
H -1.72 0.03 -1.69
H -1.64 -1.75 -0.06
H -1.03 1.19 1.81
H -0.62 -0.51 1.86
H 1.09 0.91 3.09

19
CC(=O)[C@@H](CO)CC=O conformer 2, 6.8 kJ/mol
C -1.38 1.26 -1.50
C -0.38 0.19 -1.18
O 0.17 -0.47 -2.03
C -0.09 -0.07 0.30
C -0.83 -1.33 0.70
O -0.64 -1.52 2.09
C 1.41 -0.22 0.53
C 2.16 1.04 0.24
O 1.65 2.04 -0.19
H -0.98 2.22 -1.16
H -2.30 1.09 -0.94
H -1.58 1.29 -2.56
H -0.47 0.76 0.89
H -1.90 -1.23 0.47
H -0.44 -2.18 0.12
H -1.07 -2.34 2.35
H 1.81 -1.00 -0.12
H 1.61 -0.53 1.56
H 3.24 1.01 0.45

19
CC(=O)[C@@H](CO)CC=O conformer 3, 7.0 kJ/mol
C 0.27 -2.09 0.94
C -0.05 -1.22 -0.24
O -0.86 -1.56 -1.08
C 0.69 0.11 -0.36
C 0.33 0.80 -1.67
O -1.02 1.22 -1.67
C 0.43 1.02 0.85
C -1.05 1.27 1.07
O -1.79 0.41 1.48
H 1.33 -2.03 1.22
H 0.00 -3.12 0.72
H -0.32 -1.75 1.79
H 1.76 -0.13 -0.37
H 0.54 0.14 -2.51
H 0.93 1.70 -1.78
H -1.54 0.42 -1.71
H 0.81 0.55 1.76
H 0.95 1.96 0.70
H -1.43 2.28 0.85

19
CC(=O)[C@@H](CO)CC=O conformer 4, 7.3 kJ/mol
C 2.30 -0.45 0.95
C 1.12 0.43 0.62
O 0.85 1.41 1.28
C 0.24 -0.00 -0.54
C -0.47 -1.32 -0.16
O -1.51 -1.64 -1.05
C -0.73 1.12 -0.92
C -1.78 1.38 0.13
O -2.66 0.58 0.36
H 2.87 -0.69 0.06
H 1.94 -1.39 1.37
H 2.93 0.05 1.68
H 0.88 -0.21 -1.41
H 0.25 -2.14 -0.20
H -0.84 -1.24 0.87
H -2.26 -1.08 -0.78
H -1.24 0.83 -1.84
H -0.16 2.04 -1.10
H -1.72 2.32 0.68

## C[Si](C)(C)[C@@]1(C(F)(F)F)CC[C@@H]2CCCC[C@H]2C1

1: C1-Si2-C5-C6 47°; Si2-C5-C6-F7 -69°; Si2 on C5 equatorial; C6 on C5 axial; C13 on C12 equatorial; C16 on C17 equatorial; C11 on C12 equatorial; C18 on C17 equatorial | 0.0
2: C1-Si2-C5-C6 -179°; Si2-C5-C6-F7 -58° | 28.2

## C[Si](C)(C)[C@@]1(C(F)(F)F)CC[C@H]2CCCC[C@@H]2C1

1: C1-Si2-C5-C6 -152°; Si2-C5-C6-F7 -52°; Si2 on C5 axial; C6 on C5 equatorial; C13 on C12 equatorial; C16 on C17 equatorial; C11 on C12 equatorial; C18 on C17 equatorial | 0.0
2: C1-Si2-C5-C6 -72°; Si2-C5-C6-F7 -65° | 15.0
3: C1-Si2-C5-C6 34°; Si2-C5-C6-F7 171° | 27.1
4: C1-Si2-C5-C6 -54°; Si2-C5-C6-F7 -174° | 30.5

## C[Si](C)(C)[C@@]1(C(F)(F)F)CC[C@H]2CCCC[C@H]2C1

1: C1-Si2-C5-C6 -59°; Si2-C5-C6-F7 65° | 0.0
2: C1-Si2-C5-C6 -46°; Si2-C5-C6-F7 71° | 1.3
3: C1-Si2-C5-C6 -52°; Si2-C5-C6-F7 63° | 2.9
4: C1-Si2-C5-C6 -180°; Si2-C5-C6-F7 -58° | 26.1
5: C1-Si2-C5-C6 177°; Si2-C5-C6-F7 -62° | 27.4